Calculated geometry (gas phase, Å, at the energy minimum)

22
C8H10FNO2
C 0.6242 0.5348 -1.1124
F -0.1881 -0.0638 2.2446
H -2.1457 0.9395 0.9452
H -0.2058 -2.0318 -0.3595
O -2.4116 -2.2579 0.8496
C 2.4136 2.1853 -2.2007
H -0.9172 2.0432 -0.9548
H 0.0953 1.8885 0.4715
H 0.1058 -0.0009 -1.9146
H 3.1269 2.8450 -2.6284
C -0.4166 1.3236 -0.3088
C -0.7534 -0.6573 1.1594
H 2.0422 -1.0664 -0.7910
C -1.4481 0.3892 0.3139
C 1.6012 1.4334 -1.7237
H -2.0182 -0.1263 -0.4579
C 1.3156 -0.4970 -0.2135
N -1.8018 -1.6254 1.6997
H 0.7785 -2.1355 1.1036
O -1.9584 -1.7024 2.8995
C 0.2980 -1.4467 0.4088
H 1.8634 0.0290 0.5696

Structure: C#C[C@H]1CC[C@](F)([N+](=O)[O-])CC1